Proton affinities of ON=Cc1csnn1 (computed, gas phase, 298.15 K, machine-learned potential, ±0.5 kcal/mol)

ion formed: atom | proton affinity (kcal/mol)
ON=Cc1csn[nH+]1: N | 208.4
O[NH+]=Cc1csnn1: N | 206.6
ON=Cc1cs[nH+]n1: N | 201.0